**Heats of reaction (computed, gas phase, 298.15 K, machine-learned potential, ±0.6 kcal/mol)**

reaction: type | ΔH (kcal/mol)
- O=Cc1cc(O)no1 + CN -> CN=Cc1cc(O)no1 + O: imine formation with methylamine | -7.9
- O=Cc1cc(O)no1 + OO -> O=C(O)c1cc(O)no1 + O: oxidation of the C(=O)-H group with hydrogen peroxide | -85.8
- O=Cc1cc([N+](=O)[O-])on1 + O -> O=[N+]([O-])c1cc(C(O)O)no1: hydration of the carbonyl group | -6.7
- O=Cc1cc([N+](=O)[O-])on1 + O[N+](=O)[O-] -> O=Cc1noc([N+](=O)[O-])c1[N+](=O)[O-] + O: nitration of the aromatic ring with nitric acid | -11.5
- O=[N+]([O-])c1cc(-c2ccccc2)on1 + ClCl -> O=[N+]([O-])c1cc(-c2ccc(Cl)cc2)on1 + Cl: chlorination of the aromatic ring | -28.7
- O=[N+]([O-])c1cc(-c2ccccc2)on1 + O[N+](=O)[O-] -> O=[N+]([O-])c1ccc(-c2cc([N+](=O)[O-])no2)cc1 + O: nitration of the aromatic ring with nitric acid | -28.4
- O=[N+]([O-])c1cc(C(F)(F)F)no1 + ClCl -> O=[N+]([O-])c1onc(C(F)(F)F)c1Cl + Cl: chlorination of the aromatic ring | -20.8
- O=[N+]([O-])c1cc(C(F)(F)F)no1 + 3 [H][H] -> Nc1cc(C(F)(F)F)no1 + 2 O: reduction of the nitro group with hydrogen | -124.6
- O=[N+]([O-])c1cc(C2CC2)no1 + O[N+](=O)[O-] -> O=[N+]([O-])c1onc(C2CC2)c1[N+](=O)[O-] + O: nitration of the aromatic ring with nitric acid | -15.5
- O=[N+]([O-])c1cc(C2CC2)no1 + ClCl -> O=[N+]([O-])c1cc(C2CC2Cl)no1 + Cl: chlorination of a saturated carbon | -26.9
- O=[N+]([O-])c1cc(CO)no1 + 3 [H][H] -> Nc1cc(CO)no1 + 2 O: reduction of the nitro group with hydrogen | -121.8
- O=[N+]([O-])c1cc(CO)no1 + ClCl -> O=[N+]([O-])c1onc(CO)c1Cl + Cl: chlorination of the aromatic ring | -21.7
- O=[N+]([O-])c1cc(Cc2ccccc2)no1 + O[N+](=O)[O-] -> O=[N+]([O-])c1ccc(Cc2cc([N+](=O)[O-])on2)cc1 + O: nitration of the aromatic ring with nitric acid | -29.5
- O=[N+]([O-])c1cc(F)no1 + 3 [H][H] -> Nc1cc(F)no1 + 2 O: reduction of the nitro group with hydrogen | -123.9
- O=[N+]([O-])c1cc(F)no1 + O[N+](=O)[O-] -> O=[N+]([O-])c1onc(F)c1[N+](=O)[O-] + O: nitration of the aromatic ring with nitric acid | -10.9
- O=[N+]([O-])c1cc(F)on1 + ClCl -> O=[N+]([O-])c1noc(F)c1Cl + Cl: chlorination of the aromatic ring | -18.9
- O=[N+]([O-])c1cc(F)on1 + 3 [H][H] -> Nc1cc(F)on1 + 2 O: reduction of the nitro group with hydrogen | -122.0
- O=[N+]([O-])c1cc(O)on1 + ClCl -> O=[N+]([O-])c1noc(O)c1Cl + Cl: chlorination of the aromatic ring | -20.3
- O=[N+]([O-])c1cc(O)on1 + O[N+](=O)[O-] -> O=[N+]([O-])c1noc(O)c1[N+](=O)[O-] + O: nitration of the aromatic ring with nitric acid | -21.6
- O=[N+]([O-])c1cc(S)no1 + ClCl -> O=[N+]([O-])c1onc(S)c1Cl + Cl: chlorination of the aromatic ring | -22.1
- O=[N+]([O-])c1cc(S)no1 + 3 [H][H] -> Nc1cc(S)no1 + 2 O: reduction of the nitro group with hydrogen | -122.5
- O=[N+]([O-])c1cc([N+](=O)[O-])on1 + 3 [H][H] -> Nc1cc([N+](=O)[O-])no1 + 2 O: reduction of the nitro group with hydrogen | -126.2
- O=[N+]([O-])c1cc([N+](=O)[O-])on1 + 3 [H][H] -> Nc1cc([N+](=O)[O-])on1 + 2 O: reduction of the nitro group with hydrogen | -124.3